## Conformers (computed, isolated molecules, atoms numbered as in the SMILES, hydrogens last, ±0.1 kcal/mol)

### CC(=O)[C@H]1CCCC[C@H]2CSC[C@@]21Oc1ccoc1

{"conformer": "1", "shape": "C1-C2-C4-C5 -32°; C12-C13-O14-C15 -3°; C13-O14-C15-C16 -67°", "relative_energy_kcal_per_mol": 0.00}
{"conformer": "2", "shape": "C1-C2-C4-C5 162°; C12-C13-O14-C15 -40°; C13-O14-C15-C16 -108°", "relative_energy_kcal_per_mol": 0.28}
{"conformer": "3", "shape": "C1-C2-C4-C5 -32°; C12-C13-O14-C15 38°; C13-O14-C15-C16 104°", "relative_energy_kcal_per_mol": 0.86}
{"conformer": "4", "shape": "C1-C2-C4-C5 -33°; C12-C13-O14-C15 47°; C13-O14-C15-C16 105°", "relative_energy_kcal_per_mol": 0.91}
{"conformer": "5", "shape": "C1-C2-C4-C5 -16°; C12-C13-O14-C15 -74°; C13-O14-C15-C16 -137°", "relative_energy_kcal_per_mol": 1.52}

### CC(=O)[C@H]1CCCC[C@@H]2CSC[C@]21Oc1ccoc1

{"conformer": "1", "shape": "C1-C2-C4-C5 135°; C12-C13-O14-C15 60°; C13-O14-C15-C16 -79°", "relative_energy_kcal_per_mol": 0.00}
{"conformer": "2", "shape": "C1-C2-C4-C5 98°; C12-C13-O14-C15 47°; C13-O14-C15-C16 86°", "relative_energy_kcal_per_mol": 1.22}
{"conformer": "3", "shape": "C1-C2-C4-C5 -57°; C12-C13-O14-C15 58°; C13-O14-C15-C16 -174°", "relative_energy_kcal_per_mol": 1.66}
{"conformer": "4", "shape": "C1-C2-C4-C5 95°; C12-C13-O14-C15 30°; C13-O14-C15-C16 51°", "relative_energy_kcal_per_mol": 2.52}
{"conformer": "5", "shape": "C1-C2-C4-C5 -45°; C12-C13-O14-C15 41°; C13-O14-C15-C16 48°", "relative_energy_kcal_per_mol": 2.68}

### CC(=O)[C@H]1CCCC[C@@H]2CSC[C@@]21Oc1ccoc1

{"conformer": "1", "shape": "C1-C2-C4-C5 164°; C12-C13-O14-C15 159°; C13-O14-C15-C16 -115°", "relative_energy_kcal_per_mol": 0.00}
{"conformer": "2", "shape": "C1-C2-C4-C5 162°; C12-C13-O14-C15 -38°; C13-O14-C15-C16 -112°", "relative_energy_kcal_per_mol": 0.38}
{"conformer": "3", "shape": "C1-C2-C4-C5 -42°; C12-C13-O14-C15 69°; C13-O14-C15-C16 -72°", "relative_energy_kcal_per_mol": 1.06}
{"conformer": "4", "shape": "C1-C2-C4-C5 -66°; C12-C13-O14-C15 55°; C13-O14-C15-C16 177°", "relative_energy_kcal_per_mol": 1.96}
{"conformer": "5", "shape": "C1-C2-C4-C5 96°; C12-C13-O14-C15 9°; C13-O14-C15-C16 -79°", "relative_energy_kcal_per_mol": 2.28}

### CC(=O)[C@H]1CCCC[C@H]2CSN(CCc3ccccc3)[C@H]21

{"conformer": "1", "shape": "C1-C2-C4-C5 -7°; S11-N12-C13-C14 69°; N12-C13-C14-C15 63°; C13-C14-C15-C16 -89°", "relative_energy_kcal_per_mol": 0.00}
{"conformer": "2", "shape": "C1-C2-C4-C5 157°; S11-N12-C13-C14 78°; N12-C13-C14-C15 171°; C13-C14-C15-C16 -82°", "relative_energy_kcal_per_mol": 1.90}
{"conformer": "3", "shape": "C1-C2-C4-C5 99°; S11-N12-C13-C14 69°; N12-C13-C14-C15 60°; C13-C14-C15-C16 87°", "relative_energy_kcal_per_mol": 1.92}
{"conformer": "4", "shape": "C1-C2-C4-C5 179°; S11-N12-C13-C14 70°; N12-C13-C14-C15 59°; C13-C14-C15-C16 -97°", "relative_energy_kcal_per_mol": 1.96}
{"conformer": "5", "shape": "C1-C2-C4-C5 -105°; S11-N12-C13-C14 67°; N12-C13-C14-C15 53°; C13-C14-C15-C16 -115°", "relative_energy_kcal_per_mol": 4.51}

### CC(=O)[C@H]1CCCC[C@H]2CSN(CCc3ccccc3)[C@@H]21

{"conformer": "1", "shape": "C1-C2-C4-C5 96°; S11-N12-C13-C14 -74°; N12-C13-C14-C15 -60°; C13-C14-C15-C16 -73°", "relative_energy_kcal_per_mol": 0.00}
{"conformer": "2", "shape": "C1-C2-C4-C5 130°; S11-N12-C13-C14 -152°; N12-C13-C14-C15 61°; C13-C14-C15-C16 24°", "relative_energy_kcal_per_mol": 2.87}
{"conformer": "3", "shape": "C1-C2-C4-C5 128°; S11-N12-C13-C14 -162°; N12-C13-C14-C15 179°; C13-C14-C15-C16 -88°", "relative_energy_kcal_per_mol": 3.31}
{"conformer": "4", "shape": "C1-C2-C4-C5 68°; S11-N12-C13-C14 73°; N12-C13-C14-C15 -179°; C13-C14-C15-C16 -95°", "relative_energy_kcal_per_mol": 5.96}
{"conformer": "5", "shape": "C1-C2-C4-C5 86°; S11-N12-C13-C14 -67°; N12-C13-C14-C15 -175°; C13-C14-C15-C16 -87°", "relative_energy_kcal_per_mol": 6.02}

### CC(=O)[C@H]1CCCC[C@@H]2CSN(CCc3ccccc3)[C@H]21

{"conformer": "1", "shape": "C1-C2-C4-C5 140°; S11-N12-C13-C14 162°; N12-C13-C14-C15 -54°; C13-C14-C15-C16 -46°", "relative_energy_kcal_per_mol": 0.00}
{"conformer": "2", "shape": "C1-C2-C4-C5 -64°; S11-N12-C13-C14 -59°; N12-C13-C14-C15 -71°; C13-C14-C15-C16 -57°", "relative_energy_kcal_per_mol": 1.47}
{"conformer": "3", "shape": "C1-C2-C4-C5 -61°; S11-N12-C13-C14 -61°; N12-C13-C14-C15 -72°; C13-C14-C15-C16 -56°", "relative_energy_kcal_per_mol": 1.51}
{"conformer": "4", "shape": "C1-C2-C4-C5 -68°; S11-N12-C13-C14 168°; N12-C13-C14-C15 -175°; C13-C14-C15-C16 89°", "relative_energy_kcal_per_mol": 1.73}
{"conformer": "5", "shape": "C1-C2-C4-C5 -74°; S11-N12-C13-C14 64°; N12-C13-C14-C15 54°; C13-C14-C15-C16 71°", "relative_energy_kcal_per_mol": 3.76}